A distorted molecule: calculated positions (nm), displacements from the relaxed shape (nm), forces (kJ/mol/nm, ±9) and work on the way back, half of force times distance (kJ/mol); atoms in the order of the SMILES, hydrogens last

# C=C[C@@H](S/C=C\CC(=O)O)C(F)F

atom x y z dx dy dz Fx Fy Fz work
C1 0.3146 0.1244 0.0875 -0.0035 0.0053 -0.0071 -2859 -3284 -3749 -9.6
C2 0.2261 0.1780 -0.0088 -0.0079 0.0094 -0.0128 5452 -499 6289 64.1
C3 0.1680 0.0849 -0.0932 0.0103 0.0023 -0.0021 -3838 2057 -1059 16.3
S4 -0.0123 0.0821 -0.0589 0.0099 -0.0084 0.0005 -2205 1557 -2572 18.1
C5 -0.0329 0.0013 0.0838 -0.0068 0.0005 -0.0072 -796 -3078 4319 13.6
C6 -0.1458 -0.0824 0.1310 -0.0149 -0.0107 0.0001 11107 4415 2020 106.3
C7 -0.2515 -0.0948 0.0558 0.0039 -0.0038 0.0049 -6997 1702 -4985 29.1
C8 -0.3193 -0.2247 0.0706 0.0029 -0.0018 -0.0085 7767 -1109 10097 30.7
O9 -0.2842 -0.2995 0.1703 0.0036 0.0043 0.0092 -439 1213 -3574 14.6
O10 -0.4245 -0.2326 0.0193 0.0054 0.0079 0.0192 -9920 -2523 -6462 98.8
C11 0.1833 0.1239 -0.2312 0.0051 0.0013 0.0047 -1990 -1216 -5881 19.7
F12 0.1387 0.2472 -0.2690 -0.0040 -0.0050 -0.0140 423 500 1110 9.9
F13 0.3154 0.1176 -0.2662 0.0059 0.0057 0.0013 -577 -49 223 1.7
H14 0.3722 0.1766 0.1475 0.0015 -0.0070 -0.0159 2134 3027 2735 30.7
H15 0.3434 0.0119 0.1026 0.0062 -0.0008 0.0012 -1068 1892 -877 4.6
H16 0.2195 0.2866 0.0019 0.0042 0.0115 0.0043 -658 -473 -1007 6.3
H17 0.1758 -0.0152 -0.0917 -0.0127 0.0064 -0.0094 1975 -3228 783 26.6
H18 0.0564 0.0182 0.1528 -0.0042 0.0051 -0.0019 -1275 -521 -563 -1.9
H19 -0.1240 -0.1260 0.2252 0.0029 -0.0067 -0.0027 -464 -296 595 0.5
H20 -0.3305 -0.0010 0.0773 -0.0013 0.0120 0.0057 1277 -2408 -539 16.8
H21 -0.2276 -0.0797 -0.0517 0.0075 0.0048 0.0045 -146 88 296 -0.3
H22 -0.4683 -0.3235 0.0168 -0.0007 0.0026 -0.0075 985 1588 676 0.8
H23 0.1136 0.0600 -0.3105 -0.0072 -0.0012 -0.0052 2116 642 2124 13.5

Sum of the work: 510.8 kJ/mol. Energy above the relaxed shape: 507.7 kJ/mol